Conformers of CP(C)[C@@]12CN[C@@H](Br)[C@H]1CS[C@@H](CCc1ccccc1)[C@H]2N, computed (gas phase, atoms numbered as in the SMILES, hydrogens last, machine-learned potential, ±0.1 kcal/mol)

conformer: shape, relative energy (kcal/mol)
1: C1-P2-C4-C5 81°; S11-C12-C13-C14 -61°; C12-C13-C14-C15 -178°; C13-C14-C15-C16 96°; C12-C21-N22-H47 80°; P2 on C4 axial; C5 on C4 equatorial; C7 on C9 equatorial; C13 on C12 axial; N22 on C21 equatorial, 0.00
2: C1-P2-C4-C5 -29°; S11-C12-C13-C14 -67°; C12-C13-C14-C15 176°; C13-C14-C15-C16 -88°; C12-C21-N22-H47 85°; P2 on C4 axial; C5 on C4 equatorial; C7 on C9 equatorial; C13 on C12 axial; N22 on C21 equatorial, 0.13
3: C1-P2-C4-C5 80°; S11-C12-C13-C14 -149°; C12-C13-C14-C15 53°; C13-C14-C15-C16 60°; C12-C21-N22-H47 -59°; P2 on C4 axial; C5 on C4 equatorial; C7 on C9 equatorial; C13 on C12 axial; N22 on C21 equatorial, 1.86
4: C1-P2-C4-C5 30°; S11-C12-C13-C14 -65°; C12-C13-C14-C15 -56°; C13-C14-C15-C16 -75°; C12-C21-N22-H47 -64°, 2.28